Relaxed molecules: computed positions (Å); atoms in the order of the SMILES, hydrogens last

{"atoms": ["O", "C", "O", "C", "C", "C", "C", "C", "C", "C", "C", "C", "H", "H", "H", "H", "H", "H", "H", "H", "H", "H", "H", "H", "H", "H"],
 "positions": [[-1.973, 4.853, -1.15], [-2.522, 3.824, -0.857], [-3.75, 3.791, -0.296], [-1.986, 2.433, -1.071], [-0.545, 2.429, -1.471], [0.345, 1.48, -1.15], [0.088, 0.286, -0.364], [1.035, -0.621, -0.081], [0.825, -1.855, 0.713], [1.289, -3.212, 0.119], [1.731, -3.635, 1.535], [1.77, -2.139, 1.911], [-4.032, 4.71, -0.214], [-2.175, 1.858, -0.168], [-2.613, 1.986, -1.849], [-0.222, 3.273, -2.067], [1.362, 1.598, -1.509], [-0.917, 0.116, 0.007], [2.042, -0.457, -0.456], [-0.215, -1.927, 1.036], [2.149, -3.063, -0.534], [0.547, -3.814, -0.4], [2.649, -4.21, 1.632], [0.929, -4.154, 2.059], [2.755, -1.712, 1.724], [1.433, -1.84, 2.901]]}

Bonds of each atom but hydrogen, with their lengths:
O1: C2 1.203
C2: O1 1.203, O3 1.350, C4 1.506
O3: C2 1.350, H13 0.965
C4: C2 1.506, C5 1.495, H14 1.087, H15 1.095
C5: C4 1.495, C6 1.340, H16 1.083
C6: C5 1.340, C7 1.452, H17 1.085
C7: C6 1.452, C8 1.341, H18 1.085
C8: C7 1.341, C9 1.482, H19 1.087
C9: C8 1.482, C10 1.552, C12 1.552, H20 1.091
C10: C9 1.552, C11 1.543, H21 1.090, H22 1.087
C11: C10 1.543, C12 1.543, H23 1.088, H24 1.090
C12: C9 1.552, C11 1.543, H25 1.090, H26 1.088

Double bonds: O1=C2, C5=C6, C7=C8

C5=C6 Z: C4 and C7 on the same side
C7=C8 E: C6 and C9 on opposite sides

SMILES: O=C(O)C/C=C\C=C\C1CCC1

---

{"atoms": ["O", "C", "C", "C", "O", "O", "P", "O", "O", "O", "H", "H", "H", "H", "H", "H", "H"],
 "positions": [[0.224, -0.527, -2.23], [-0.818, -0.455, -1.626], [-1.034, 0.364, -0.377], [-1.554, -0.558, 0.731], [-0.929, -1.811, 0.749], [0.102, 1.145, -0.032], [1.533, 0.589, 0.371], [1.476, -0.653, 1.143], [2.173, 1.801, 1.134], [2.376, 0.597, -0.939], [-1.708, -1.006, -1.968], [-1.811, 1.099, -0.603], [-2.613, -0.735, 0.541], [-1.466, -0.025, 1.682], [-0.003, -1.658, 1.001], [2.194, 1.639, 2.08], [1.855, 0.196, -1.655]]}

Bonds of each atom but hydrogen, with their lengths:
O1: C2 1.207
C2: O1 1.207, C3 1.509, H11 1.101
C3: C2 1.509, C4 1.532, O6 1.421, H12 1.093
C4: C3 1.532, O5 1.400, H13 1.090, H14 1.094
O5: C4 1.400, H15 0.972
O6: C3 1.421, P7 1.587
P7: O6 1.587, O8 1.463, O9 1.569, O10 1.558
O8: P7 1.463
O9: P7 1.569, H16 0.960
O10: P7 1.558, H17 0.972

Double bonds: O1=C2, P7=O8

C3 [C@@H]: H12, C4, O6 clockwise seen from C2

SMILES: O=C[C@@H](CO)OP(=O)(O)O

---

{"atoms": ["O", "C", "O", "C", "O", "C", "O", "C", "C", "Si", "H", "H", "H", "H", "H", "H", "H", "H"],
 "positions": [[-1.832, -1.746, 0.99], [-2.171, -0.695, 1.454], [-3.449, -0.337, 1.669], [-1.243, 0.409, 1.907], [0.104, 0.075, 1.639], [0.451, 0.179, 0.34], [-0.294, 0.597, -0.514], [1.838, -0.256, 0.102], [2.355, -0.179, -1.131], [1.466, 0.46, -2.657], [-3.998, -1.075, 1.373], [-1.53, 1.336, 1.417], [-1.327, 0.523, 2.984], [2.388, -0.632, 0.954], [3.38, -0.518, -1.246], [0.312, -0.379, -3.014], [2.459, 0.362, -3.75], [1.089, 1.876, -2.515]]}

Bonds of each atom but hydrogen, with their lengths:
O1: C2 1.198
C2: O1 1.198, O3 1.344, C4 1.512
O3: C2 1.344, H11 0.966
C4: C2 1.512, O5 1.413, H12 1.087, H13 1.086
O5: C4 1.413, C6 1.349
C6: O5 1.349, O7 1.208, C8 1.473
O7: C6 1.208
C8: C6 1.473, C9 1.339, H14 1.082
C9: C8 1.339, Si10 1.878, H15 1.086
Si10: C9 1.878, H16 1.471, H17 1.480, H18 1.472

Double bonds: O1=C2, C6=O7, C8=C9

C8=C9 Z: C6 and Si10 on the same side

SMILES: O=C(O)COC(=O)/C=C\[SiH3]

---

{"atoms": ["O", "C", "C", "C", "C", "C", "O", "O", "C", "C", "C", "C", "F", "C", "C", "H", "H", "H", "H", "H", "H", "H", "H", "H"],
 "positions": [[2.206, -2.521, 0.733], [2.128, -1.33, 0.562], [1.031, -0.64, -0.22], [0.126, -1.632, -0.885], [-0.445, -1.52, -2.09], [-0.264, -0.373, -2.997], [0.311, 0.665, -2.759], [-0.843, -0.61, -4.19], [0.253, 0.252, 0.732], [-0.026, 1.575, 0.393], [-0.76, 2.386, 1.25], [-1.205, 1.853, 2.446], [-1.913, 2.632, 3.278], [-0.946, 0.547, 2.816], [-0.212, -0.253, 1.948], [2.871, -0.644, 1.004], [1.506, 0.002, -0.961], [-0.077, -2.528, -0.31], [-1.08, -2.31, -2.46], [-0.689, 0.178, -4.726], [0.32, 1.962, -0.556], [-0.985, 3.413, 1.005], [-1.309, 0.174, 3.762], [0.001, -1.277, 2.225]]}

Bonds of each atom but hydrogen, with their lengths:
O1: C2 1.206
C2: O1 1.206, C3 1.514, H16 1.104
C3: C2 1.514, C4 1.498, C9 1.519, H17 1.089
C4: C3 1.498, C5 1.338, H18 1.084
C5: C4 1.338, C6 1.473, H19 1.079
C6: C5 1.473, O7 1.210, O8 1.347
O7: C6 1.210
O8: C6 1.347, H20 0.965
C9: C3 1.519, C10 1.394, C15 1.396
C10: C9 1.394, C11 1.390, H21 1.082
C11: C10 1.390, C12 1.383, H22 1.080
C12: C11 1.383, F13 1.342, C14 1.382
F13: C12 1.342
C14: C12 1.382, C15 1.390, H23 1.080
C15: C9 1.396, C14 1.390, H24 1.082

Double bonds: O1=C2, C4=C5, C6=O7
Aromatic bonds: C9:C10, C9:C15, C10:C11, C11:C12, C12:C14, C14:C15

C3 [C@@H]: H17, C4, C9 clockwise seen from C2
C4=C5 Z: C3 and C6 on the same side

SMILES: O=C[C@@H](/C=C\C(=O)O)c1ccc(F)cc1

---

{"atoms": ["C", "C", "C", "C", "C", "O", "C", "C", "C", "P", "C", "C", "H", "H", "H", "H", "H", "H", "H", "H", "H", "H", "H", "H", "H", "H", "H"],
 "positions": [[-1.993, 2.882, -3.482], [-1.837, 3.047, -2.298], [-1.641, 3.24, -0.863], [-0.798, 2.182, -0.198], [-0.276, 1.145, -0.855], [0.485, 0.145, -0.347], [0.735, 0.2, 1.051], [1.502, -1.02, 1.465], [2.686, -0.884, 2.072], [0.842, -2.716, 1.235], [1.156, -2.967, -0.56], [-0.965, -2.387, 1.171], [-2.135, 2.744, -4.525], [-2.621, 3.28, -0.382], [-1.187, 4.22, -0.704], [-0.634, 2.316, 0.862], [-0.43, 1.012, -1.917], [1.302, 1.106, 1.288], [-0.222, 0.248, 1.581], [3.142, 0.09, 2.206], [3.224, -1.744, 2.446], [0.751, -2.158, -1.165], [0.701, -3.913, -0.855], [2.229, -3.04, -0.726], [-1.468, -3.321, 0.92], [-1.229, -1.637, 0.426], [-1.322, -2.072, 2.152]]}

Bonds of each atom but hydrogen, with their lengths:
C1: C2 1.206, H13 1.062
C2: C1 1.206, C3 1.461
C3: C2 1.461, C4 1.507, H14 1.092, H15 1.092
C4: C3 1.507, C5 1.334, H16 1.081
C5: C4 1.334, O6 1.355, H17 1.081
O6: C5 1.355, C7 1.421
C7: O6 1.421, C8 1.499, H18 1.095, H19 1.095
C8: C7 1.499, C9 1.337, P10 1.834
C9: C8 1.337, H20 1.084, H21 1.081
P10: C8 1.834, C11 1.839, C12 1.838
C11: P10 1.839, H22 1.088, H23 1.090, H24 1.088
C12: P10 1.838, H25 1.090, H26 1.090, H27 1.090

Double bonds: C4=C5, C8=C9
Triple bond: C1#C2

C4=C5 E: C3 and O6 on opposite sides

SMILES: C#CC/C=C/OCC(=C)P(C)C

---

{"atoms": ["C", "N", "C", "C", "O", "C", "C", "C", "C", "C", "C", "C", "C", "C", "C", "C", "S", "H", "H", "H", "H", "H", "H", "H", "H", "H", "H", "H", "H", "H", "H", "H"],
 "positions": [[3.894, -0.156, -0.968], [2.851, 0.001, 0.029], [2.268, 1.256, 0.078], [1.148, 1.676, 0.68], [0.345, 0.873, 1.463], [-1.004, 0.955, 1.238], [-1.545, 1.404, 0.039], [-2.928, 1.409, -0.12], [-3.763, 0.965, 0.897], [-3.205, 0.511, 2.091], [-1.829, 0.507, 2.266], [2.043, -1.179, 0.289], [0.865, -1.4, -0.624], [-0.38, -1.828, -0.255], [-1.272, -1.974, -1.353], [-0.689, -1.65, -2.542], [0.945, -1.173, -2.331], [4.589, 0.678, -0.895], [3.516, -0.2, -1.996], [4.444, -1.074, -0.765], [2.844, 2.03, -0.411], [0.866, 2.718, 0.636], [-0.894, 1.711, -0.766], [-3.349, 1.752, -1.054], [-4.835, 0.969, 0.764], [-3.844, 0.162, 2.89], [-1.377, 0.163, 3.186], [1.654, -1.129, 1.305], [2.719, -2.034, 0.237], [-0.652, -2.007, 0.774], [-2.301, -2.287, -1.259], [-1.126, -1.652, -3.525]]}

Bonds of each atom but hydrogen, with their lengths:
C1: N2 1.451, H18 1.088, H19 1.096, H20 1.089
N2: C1 1.451, C3 1.385, C12 1.454
C3: N2 1.385, C4 1.339, H21 1.082
C4: C3 1.339, O5 1.379, H22 1.080
O5: C4 1.379, C6 1.370
C6: O5 1.370, C7 1.390, C11 1.392
C7: C6 1.390, C8 1.392, H23 1.080
C8: C7 1.392, C9 1.389, H24 1.080
C9: C8 1.389, C10 1.394, H25 1.080
C10: C9 1.394, C11 1.387, H26 1.081
C11: C6 1.392, C10 1.387, H27 1.081
C12: N2 1.454, C13 1.507, H28 1.089, H29 1.091
C13: C12 1.507, C14 1.367, S17 1.724
C14: C13 1.367, C15 1.422, H30 1.079
C15: C14 1.422, C16 1.363, H31 1.080
C16: C15 1.363, S17 1.715, H32 1.076
S17: C13 1.724, C16 1.715

Double bond: C3=C4
Aromatic bonds: C6:C7, C6:C11, C7:C8, C8:C9, C9:C10, C10:C11, C13:C14, C13:S17, C14:C15, C15:C16, C16:S17

C3=C4 Z: N2 and O5 on the same side

SMILES: CN(/C=C\Oc1ccccc1)Cc1cccs1